**Computed bond lengths and angles (gas phase, atoms numbered as in the SMILES, hydrogens last)**

C=CC/C=C\C=N\C(C)C:

bond: length (Å)
C1=C2: 1.332
C2-C3: 1.506
C3-C4: 1.497
C4=C5: 1.341
C5-C6: 1.457
C6=N7: 1.275
N7-C8: 1.455
C8-C9: 1.521
C8-C10: 1.521
C1-H11: 1.082
C1-H12: 1.080
C2-H13: 1.084
C3-H14: 1.093
C3-H15: 1.091
C4-H16: 1.084
C5-H17: 1.082
C6-H18: 1.095
C8-H19: 1.100
C9-H20: 1.089
C9-H21: 1.089
C9-H22: 1.090
C10-H23: 1.090
C10-H24: 1.090
C10-H25: 1.089

angle: value (degrees)
C1-C2-C3: 125.2
C2-C3-C4: 113.7
C3-C4-C5: 127.2
C4-C5-C6: 125.6
C5-C6-N7: 120.4
C6-N7-C8: 117.4
N7-C8-C9: 108.4
N7-C8-C10: 108.6
C9-C8-C10: 111.1

C=C[C@H]1CC[C@@H](c2ccc(C#N)cc2)CC1:

bond: length (Å)
C1=C2: 1.333
C2-C3: 1.505
C3-C4: 1.529
C4-C5: 1.527
C5-C6: 1.532
C6-C7: 1.506
C7:C8: 1.398
C8:C9: 1.386
C9:C10: 1.397
C10-C11: 1.434
C11#N12: 1.158
C10:C13: 1.394
C13:C14: 1.388
C6-C15: 1.531
C15-C16: 1.524
C16-C3: 1.534
C14:C7: 1.394
C1-H17: 1.081
C1-H18: 1.080
C2-H19: 1.087
C3-H20: 1.095
C4-H21: 1.093
C4-H22: 1.091
C5-H23: 1.092
C5-H24: 1.092
C6-H25: 1.096
C8-H26: 1.082
C9-H27: 1.080
C13-H28: 1.080
C14-H29: 1.082
C15-H30: 1.091
C15-H31: 1.094
C16-H32: 1.094
C16-H33: 1.092

angle: value (degrees)
C1-C2-C3: 127.5
C2-C3-C4: 114.7
C2-C3-C16: 110.5
C4-C3-C16: 109.8
C3-C4-C5: 112.9
C4-C5-C6: 111.5
C5-C6-C7: 111.7
C5-C6-C15: 110.1
C7-C6-C15: 112.0
C6-C7-C8: 120.9
C6-C7-C14: 120.7
C8-C7-C14: 118.4
C7-C8-C9: 121.1
C8-C9-C10: 119.8

C[C@@H](O)O[C@H](c1ccc(CO)nc1)c1nonc1S(C)(=O)=O:

bond: length (Å)
C1-C2: 1.507
C2-O3: 1.395
C2-O4: 1.423
O4-C5: 1.406
C5-C6: 1.510
C6:C7: 1.395
C7:C8: 1.383
C8:C9: 1.395
C9-C10: 1.510
C10-O11: 1.402
C9:N12: 1.330
N12:C13: 1.337
C5-C14: 1.508
C14:N15: 1.300
N15:O16: 1.372
O16:N17: 1.358
N17:C18: 1.302
C18-S19: 1.771
S19-C20: 1.757
S19=O21: 1.435
S19=O22: 1.427
C13:C6: 1.386
C18:C14: 1.428
C1-H23: 1.089
C1-H24: 1.087
C1-H25: 1.087
C2-H26: 1.093
O3-H27: 0.967
C5-H28: 1.094
C7-H29: 1.080
C8-H30: 1.081
C10-H31: 1.094
C10-H32: 1.094
O11-H33: 0.968
C13-H34: 1.084
C20-H35: 1.085
C20-H36: 1.085
C20-H37: 1.088

angle: value (degrees)
C1-C2-O3: 113.3
C1-C2-O4: 106.3
O3-C2-O4: 111.5
C2-O4-C5: 114.0
O4-C5-C6: 109.0
O4-C5-C14: 111.1
C6-C5-C14: 110.2
C5-C6-C7: 121.8
C5-C6-C13: 119.9
C7-C6-C13: 118.3
C6-C7-C8: 118.5
C7-C8-C9: 119.1
C8-C9-C10: 121.6
C8-C9-N12: 122.5

C#CNC(=O)[C@@H]1CC[C@@](O)(COC)C[C@@H](C)C1:

bond: length (Å)
C1#C2: 1.205
C2-N3: 1.346
N3-C4: 1.391
C4=O5: 1.212
C4-C6: 1.511
C6-C7: 1.539
C7-C8: 1.527
C8-C9: 1.527
C9-O10: 1.430
C9-C11: 1.527
C11-O12: 1.408
O12-C13: 1.408
C9-C14: 1.526
C14-C15: 1.528
C15-C16: 1.525
C15-C17: 1.533
C17-C6: 1.529
C1-H18: 1.061
N3-H19: 1.008
C6-H20: 1.093
C7-H21: 1.090
C7-H22: 1.090
C8-H23: 1.091
C8-H24: 1.092
O10-H25: 0.960
C11-H26: 1.100
C11-H27: 1.096
C13-H28: 1.094
C13-H29: 1.094
C13-H30: 1.086
C14-H31: 1.093
C14-H32: 1.098
C15-H33: 1.092
C16-H34: 1.089
C16-H35: 1.092
C16-H36: 1.090
C17-H37: 1.091
C17-H38: 1.093

angle: value (degrees)
C1-C2-N3: 179.8
C2-N3-C4: 126.2
N3-C4-O5: 119.0
N3-C4-C6: 116.4
O5-C4-C6: 124.6
C4-C6-C7: 107.6
C4-C6-C17: 110.0
C7-C6-C17: 114.4
C6-C7-C8: 114.0
C7-C8-C9: 114.5
C8-C9-O10: 105.5
C8-C9-C11: 109.1
C8-C9-C14: 115.4
O10-C9-C11: 106.8

C#CNC(=O)[C@@H]1CC[C@@](O)(COC)C[C@H](C)C1:

bond: length (Å)
C1#C2: 1.205
C2-N3: 1.345
N3-C4: 1.394
C4=O5: 1.210
C4-C6: 1.510
C6-C7: 1.525
C7-C8: 1.522
C8-C9: 1.534
C9-O10: 1.426
C9-C11: 1.525
C11-O12: 1.412
O12-C13: 1.410
C9-C14: 1.530
C14-C15: 1.539
C15-C16: 1.526
C15-C17: 1.528
C17-C6: 1.541
C1-H18: 1.061
N3-H19: 1.007
C6-H20: 1.095
C7-H21: 1.090
C7-H22: 1.091
C8-H23: 1.091
C8-H24: 1.095
O10-H25: 0.963
C11-H26: 1.097
C11-H27: 1.096
C13-H28: 1.086
C13-H29: 1.093
C13-H30: 1.094
C14-H31: 1.092
C14-H32: 1.094
C15-H33: 1.095
C16-H34: 1.088
C16-H35: 1.091
C16-H36: 1.090
C17-H37: 1.091
C17-H38: 1.092

angle: value (degrees)
C1-C2-N3: 179.7
C2-N3-C4: 125.8
N3-C4-O5: 119.0
N3-C4-C6: 115.8
O5-C4-C6: 125.2
C4-C6-C7: 109.6
C4-C6-C17: 108.4
C7-C6-C17: 112.1
C6-C7-C8: 114.9
C7-C8-C9: 116.7
C8-C9-O10: 111.2
C8-C9-C11: 108.8
C8-C9-C14: 112.2
O10-C9-C11: 107.8